# Conformers (calculated, gas phase, atoms numbered as in the SMILES, hydrogens last, ±0.4 kJ/mol)

## Nc1cc(S(=O)(=O)N[C@H]2CC[C@H]3O[C@H](CO)CC[C@@H]32)ccn1

conformer: shape | energy above the lowest (kJ/mol)
- 1: H23-N1-C2-C3 27°; C3-C4-S5-O6 -31°; C4-S5-N8-C9 70°; S5-N8-C9-C10 125°; O13-C14-C15-O16 168°; C11 on C12 equatorial; C15 on C14 axial; C9 on C19 equatorial | 0.00
- 2: H23-N1-C2-C3 28°; C3-C4-S5-O6 -132°; C4-S5-N8-C9 -88°; S5-N8-C9-C10 -68°; O13-C14-C15-O16 -60° | 4.96
- 3: H23-N1-C2-C3 -27°; C3-C4-S5-O6 15°; C4-S5-N8-C9 64°; S5-N8-C9-C10 82°; O13-C14-C15-O16 55°; hydrogen bond O16-H···O13 2.23 Å | 5.69
- 4: H23-N1-C2-C3 -164°; C3-C4-S5-O6 143°; C4-S5-N8-C9 82°; S5-N8-C9-C10 104°; O13-C14-C15-O16 55° | 6.00
- 5: H23-N1-C2-C3 25°; C3-C4-S5-O6 133°; C4-S5-N8-C9 84°; S5-N8-C9-C10 86°; O13-C14-C15-O16 -61° | 6.88

## Nc1cc(S(=O)(=O)N[C@H]2CC[C@H]3O[C@@H](CO)CC[C@H]32)ccn1

- 1: H23-N1-C2-C3 -28°; C3-C4-S5-O6 24°; C4-S5-N8-C9 70°; S5-N8-C9-C10 147°; O13-C14-C15-O16 -57° | 0.00
- 2: H23-N1-C2-C3 26°; C3-C4-S5-O6 -159°; C4-S5-N8-C9 66°; S5-N8-C9-C10 144°; O13-C14-C15-O16 62° | 2.08
- 3: H23-N1-C2-C3 27°; C3-C4-S5-O6 -146°; C4-S5-N8-C9 -64°; S5-N8-C9-C10 155°; O13-C14-C15-O16 -56°; hydrogen bond O16-H···O13 2.24 Å | 3.35
- 4: H23-N1-C2-C3 -26°; C3-C4-S5-O6 27°; C4-S5-N8-C9 -90°; S5-N8-C9-C10 163°; O13-C14-C15-O16 -57°; hydrogen bond O16-H···O13 2.24 Å | 5.32
- 5: H23-N1-C2-C3 -25°; C3-C4-S5-O6 -127°; C4-S5-N8-C9 -92°; S5-N8-C9-C10 66°; O13-C14-C15-O16 -58° | 11.97

## Nc1cc(S(=O)(=O)Nc2cccnc2)ccc1[N+](=O)[O-]

- 1: H21-N1-C2-C3 7°; C3-C4-S5-O6 -21°; C4-S5-N8-C9 -59°; S5-N8-C9-C10 -68°; C16-C17-N18-O19 2°; hydrogen bond N1-H···O20 1.93 Å | 0.00
- 2: H21-N1-C2-C3 -171°; C3-C4-S5-O6 15°; C4-S5-N8-C9 -60°; S5-N8-C9-C10 -66°; C16-C17-N18-O19 177°; hydrogen bond N1-H···O19 1.93 Å | 1.11
- 3: H21-N1-C2-C3 -176°; C3-C4-S5-O6 -157°; C4-S5-N8-C9 -54°; S5-N8-C9-C10 114°; C16-C17-N18-O19 1°; hydrogen bond N1-H···O20 1.93 Å | 2.13
- 4: H21-N1-C2-C3 170°; C3-C4-S5-O6 -152°; C4-S5-N8-C9 59°; S5-N8-C9-C10 -112°; C16-C17-N18-O19 4°; hydrogen bond N1-H···O20 1.93 Å | 4.73